A relaxed molecule, calculated positions (Å). Atoms in no particular order

| atom | x (Å) | y (Å) | z (Å) |
| --- | --- | --- | --- |
| H1 | -1.307 | -2.076 | 0.122 |
| N2 | -0.459 | -1.601 | -0.134 |
| H3 | 1.621 | 2.329 | 0.805 |
| H4 | 0.876 | 0.486 | -1.235 |
| C5 | 0.352 | 0.674 | -0.307 |
| H6 | -0.885 | -0.069 | 1.215 |
| C7 | -0.365 | -0.287 | 0.291 |
| S8 | 0.367 | 2.312 | 0.335 |
| H9 | -0.200 | -1.768 | -1.092 |

Bonds of each atom but hydrogen, with their lengths:
N2: H1 1.005, C7 1.384, H9 1.006
C5: H4 1.082, C7 1.340, S8 1.759
C7: N2 1.384, C5 1.340, H6 1.082
S8: H3 1.339, C5 1.759

Double bond: C5=C7

SMILES: N/C=C/S

Atoms in the order of the SMILES: N2, C7, C5, S8